Acidities, calculated (isolated molecules, 298.15 K, from a machine-learned potential, ±0.02 eV)

CC(=O)OC1CC=CC(=O)C1:

ion formed	atom	deprotonation enthalpy (eV)
CC(=O)OC1[CH-]C(=O)C=CC1	C	15.444
[CH2-]C(=O)OC1CC=CC(=O)C1	C	15.786

CC(C)C1CC=CC(=O)C1:

ion formed	atom	deprotonation enthalpy (eV)
CC(C)C1[CH-]C(=O)C=CC1	C	15.922

CC1CC=CC(=O)C1:

ion formed	atom	deprotonation enthalpy (eV)
CC1[CH-]C(=O)C=CC1	C	15.945

CN(C)C1CC=CC(=O)C1:

ion formed	atom	deprotonation enthalpy (eV)
CN(C)C1[CH-]C(=O)C=CC1	C	15.755

COC(=O)C1CC=CC(=O)C1:

ion formed	atom	deprotonation enthalpy (eV)
COC(=O)[C-]1CC=CC(=O)C1	C	15.672
COC(=O)C1[CH-]C(=O)C=CC1	C	15.720

COC1CC=CC(=O)C1:

ion formed	atom	deprotonation enthalpy (eV)
COC1[CH-]C(=O)C=CC1	C	15.808